Distorted molecules, calculated positions (Å), displacements from the relaxed shape (Å), forces (kcal/mol/Å, ±0.2) and work on the way back, half of force times distance (kcal/mol). Atoms in the order of the SMILES, hydrogens last

Nc1ccc([C@H]2CC[C@@H](Cl)CC2)cc1

atom,x (Å),y (Å),z (Å),dx (Å),dy (Å),dz (Å),Fx (kcal/mol/Å),Fy (kcal/mol/Å),Fz (kcal/mol/Å),work (kcal/mol)
N1,0.940,-4.811,0.872,-0.001,0.050,0.088,-30.1,-73.5,-102.0,6.3
C2,0.773,-3.479,0.643,0.000,0.000,0.000,3.7,34.8,14.2,0.0
C3,1.211,-2.601,1.633,0.000,0.000,0.000,-1.0,12.9,-1.5,0.0
C4,0.981,-1.235,1.512,0.000,0.000,0.000,2.1,-1.6,1.8,0.0
C5,0.315,-0.700,0.412,0.000,0.000,0.000,-0.9,0.3,-0.8,0.0
C6,0.066,0.782,0.297,0.000,0.000,0.000,-0.2,-0.6,-0.3,0.0
C7,0.723,1.382,-0.950,0.000,0.000,0.000,-0.6,0.7,0.4,0.0
C8,0.483,2.884,-1.038,0.000,0.000,0.000,0.3,0.0,-0.7,0.0
C9,-0.993,3.239,-0.980,0.000,0.000,0.000,-0.3,-0.5,0.3,0.0
Cl10,-1.812,2.693,-2.495,0.000,0.000,0.000,0.0,-0.1,-0.1,0.0
C11,-1.675,2.612,0.225,0.000,0.000,0.000,-0.4,0.4,0.1,0.0
C12,-1.431,1.110,0.313,0.000,0.000,0.000,0.6,0.3,-0.6,0.0
C13,-0.119,-1.589,-0.573,0.000,0.000,0.000,0.7,1.0,0.8,0.0
C14,0.103,-2.954,-0.464,0.000,0.000,0.000,1.4,-5.0,0.8,0.0
H15,1.724,-5.120,1.362,0.000,0.000,0.000,31.0,0.1,24.4,0.0
H16,0.959,-5.361,-0.089,0.000,0.000,0.000,-5.6,31.6,63.3,0.0
H17,1.728,-2.988,2.502,0.000,0.000,0.000,-0.6,-0.2,-0.2,0.0
H18,1.331,-0.572,2.294,0.000,0.000,0.000,-0.1,0.5,-0.1,0.0
H19,0.520,1.260,1.174,0.000,0.000,0.000,0.1,0.1,0.2,0.0
H20,0.317,0.898,-1.841,0.000,0.000,0.000,-0.1,-0.2,-0.1,0.0
H21,1.794,1.178,-0.935,0.000,0.000,0.000,0.3,-0.2,0.0,0.0
H22,0.925,3.297,-1.945,0.000,0.000,0.000,0.0,-0.1,0.2,0.0
H23,0.962,3.379,-0.187,0.000,0.000,0.000,0.1,0.1,0.1,0.0
H24,-1.129,4.317,-0.979,0.000,0.000,0.000,0.1,0.3,0.1,0.0
H25,-1.261,3.101,1.113,0.000,0.000,0.000,-0.1,-0.2,-0.1,0.0
H26,-2.742,2.832,0.201,0.000,0.000,0.000,0.1,0.0,0.0,0.0
H27,-1.917,0.613,-0.529,0.000,0.000,0.000,0.0,0.1,0.1,0.0
H28,-1.883,0.713,1.223,0.000,0.000,0.000,-0.2,-0.1,0.3,0.0
H29,-0.641,-1.214,-1.445,0.000,0.000,0.000,0.0,-0.2,0.0,0.0
H30,-0.248,-3.622,-1.240,0.000,0.000,0.000,-0.4,-0.8,-0.6,0.0

Sum of the work: 6.3 kcal/mol. Energy above the relaxed shape: 6.8 kcal/mol

O=CN(CO)CC(F)F

atom,x (Å),y (Å),z (Å),dx (Å),dy (Å),dz (Å),Fx (kcal/mol/Å),Fy (kcal/mol/Å),Fz (kcal/mol/Å),work (kcal/mol)
O1,1.317,1.530,1.662,0.117,-0.009,0.030,-86.5,2.0,-3.6,5.1
C2,0.110,1.391,1.432,0.050,0.113,0.120,-18.6,-55.7,-60.9,7.3
N3,-0.373,0.716,0.092,-0.090,0.046,-0.047,80.9,27.4,66.2,4.6
C4,-1.715,0.204,-0.016,-0.074,-0.026,0.058,-23.3,76.2,-70.5,2.2
O5,-2.033,-0.956,0.537,-0.074,0.031,-0.009,105.0,-130.0,-33.6,5.7
C6,0.796,0.223,-0.762,0.016,-0.080,0.007,-148.4,69.5,-55.3,4.2
C7,1.331,-0.964,-0.330,-0.107,0.039,0.067,-1.2,-113.6,-236.2,10.1
F8,0.513,-2.106,-0.399,-0.025,-0.077,0.135,5.9,26.7,-14.7,2.1
F9,2.539,-1.268,-1.299,0.092,-0.014,-0.036,-69.8,14.5,51.0,4.2
H10,-0.950,1.532,1.990,-0.139,0.014,0.055,64.7,8.8,-9.6,4.7
H11,-2.362,0.936,0.522,-0.047,-0.028,0.163,6.9,-0.3,-17.5,1.6
H12,-1.957,0.221,-1.219,-0.152,0.036,-0.067,9.7,3.8,61.1,2.7
H13,-1.093,-1.655,0.027,0.305,0.018,-0.146,-99.5,54.4,57.1,18.9
H14,0.341,0.207,-1.815,-0.040,-0.003,-0.036,20.0,-13.0,30.3,0.9
H15,1.501,0.965,-0.796,-0.043,-0.112,-0.046,42.3,39.5,5.8,3.3
H16,1.709,-1.063,0.481,-0.113,-0.035,-0.138,111.9,-10.3,230.2,22.0

Sum of the work: 99.5 kcal/mol. Energy above the relaxed shape: 110.1 kcal/mol

C=C[C@@H](CC#N)N/C=C\OC(F)(F)F

atom,x (Å),y (Å),z (Å),dx (Å),dy (Å),dz (Å),Fx (kcal/mol/Å),Fy (kcal/mol/Å),Fz (kcal/mol/Å),work (kcal/mol)
C1,3.390,0.457,0.450,0.027,0.004,-0.044,12.7,-43.7,-5.4,-0.2
C2,2.236,0.811,0.888,0.093,0.034,-0.027,-105.0,-54.0,10.7,5.9
C3,1.020,-0.207,1.034,0.006,-0.005,0.010,26.1,44.5,-53.5,0.3
C4,0.666,-0.337,2.432,0.037,0.024,-0.069,-102.2,17.0,46.6,3.3
C5,-0.478,-1.342,2.677,0.006,-0.047,0.012,275.1,223.4,-31.2,4.6
N6,-1.328,-1.986,2.716,0.045,0.045,-0.023,-250.1,-193.6,16.8,10.2
N7,-0.144,0.192,0.278,0.007,-0.097,-0.020,-0.1,38.9,-19.1,1.7
C8,-0.013,0.535,-1.106,-0.010,0.051,-0.034,-56.4,-50.4,97.2,2.7
C9,-1.002,0.365,-1.927,-0.021,0.025,0.036,-62.3,-10.1,-33.1,0.1
O10,-2.284,-0.126,-1.486,-0.061,-0.021,0.020,44.7,28.3,-20.6,1.9
C11,-3.263,-0.082,-2.454,-0.062,0.064,-0.030,70.2,-111.2,40.9,6.3
F12,-2.976,-1.010,-3.421,-0.077,-0.065,0.030,4.6,23.7,-9.2,1.1
F13,-3.420,1.048,-2.964,0.042,-0.011,-0.026,-23.3,60.5,-30.3,0.4
F14,-4.265,-0.607,-1.839,0.027,-0.005,0.002,-59.2,11.9,11.4,0.8
H15,3.595,-0.576,0.210,-0.003,-0.020,0.028,4.2,0.7,-3.0,0.1
H16,4.125,1.164,0.459,-0.031,-0.021,0.008,49.7,33.9,-8.9,1.2
H17,1.900,1.758,1.132,-0.011,-0.036,-0.080,-0.1,48.1,11.6,1.3
H18,1.330,-1.099,0.577,-0.021,0.078,-0.071,22.2,-40.3,0.5,1.8
H19,1.433,-0.678,2.998,-0.052,0.049,-0.065,59.4,-20.3,38.5,3.3
H20,0.307,0.664,2.902,-0.030,0.057,-0.005,13.9,-36.3,-22.2,1.2
H21,-1.024,-0.224,0.592,-0.028,-0.003,0.071,12.3,5.0,-14.5,0.7
H22,0.873,0.779,-1.509,-0.089,-0.047,-0.097,71.5,23.0,-18.0,2.8
H23,-0.871,0.552,-2.975,0.014,0.000,0.038,-8.0,0.8,-5.1,0.2

Sum of the work: 51.6 kcal/mol. Energy above the relaxed shape: 50.2 kcal/mol

O=[N+]([O-])[C@H]1CC[C@H](CF)CC1

atom,x (Å),y (Å),z (Å),dx (Å),dy (Å),dz (Å),Fx (kcal/mol/Å),Fy (kcal/mol/Å),Fz (kcal/mol/Å),work (kcal/mol)
O1,1.454,2.564,1.690,-0.049,-0.024,-0.084,89.4,100.2,-37.9,1.8
N2,0.787,1.826,2.246,0.079,0.019,-0.028,-143.8,-126.6,83.2,8.0
O3,0.375,1.777,3.455,0.036,-0.054,0.016,37.6,24.2,-38.3,0.3
C4,0.130,0.726,1.401,-0.012,-0.010,0.015,34.5,39.2,-35.0,0.7
C5,-0.662,1.449,0.229,-0.027,0.064,-0.023,30.5,-37.3,24.7,1.9
C6,-1.179,0.339,-0.650,0.013,0.030,0.023,-46.7,11.6,-30.3,0.5
C7,-0.090,-0.528,-1.180,-0.005,0.067,0.030,-39.8,-75.0,-4.3,2.5
C8,-0.718,-1.663,-2.119,-0.083,-0.005,0.014,62.8,21.9,-24.0,2.8
F9,-1.524,-2.516,-1.449,-0.006,-0.033,-0.006,-19.4,-4.6,7.3,-0.1
C10,0.679,-1.174,-0.043,-0.034,0.034,0.018,23.7,27.7,-13.0,0.0
C11,1.276,-0.147,0.904,0.001,-0.013,0.040,21.0,34.3,-36.7,0.9
H12,-0.480,0.135,2.011,0.038,-0.033,-0.027,-24.7,-8.6,24.9,0.7
H13,0.043,2.094,-0.280,0.002,0.050,0.015,1.5,2.6,-4.7,0.0
H14,-1.451,2.027,0.643,-0.010,0.029,-0.015,-15.3,13.1,9.1,-0.2
H15,-1.745,0.709,-1.561,-0.020,-0.072,-0.060,11.8,2.0,25.0,0.9
H16,-1.954,-0.265,-0.107,-0.035,0.039,0.028,19.4,7.4,-6.4,0.3
H17,0.529,-0.068,-1.889,-0.068,-0.082,-0.072,27.1,29.8,-15.0,1.6
H18,-1.235,-1.171,-3.023,-0.047,0.043,-0.061,11.2,-20.9,33.3,1.7
H19,0.189,-2.295,-2.486,0.029,-0.003,0.038,-35.6,24.1,6.7,0.4
H20,1.425,-1.825,-0.400,-0.105,-0.011,0.055,30.6,-12.7,-18.5,2.0
H21,0.077,-1.849,0.459,0.016,0.030,-0.043,-40.7,-24.5,29.9,1.3
H22,2.008,0.533,0.305,0.032,0.028,-0.018,-26.8,-24.9,21.6,1.0
H23,1.867,-0.558,1.729,0.056,0.028,0.031,-8.3,-3.0,-1.9,0.3

Sum of the work: 29.4 kcal/mol. Energy above the relaxed shape: 30.0 kcal/mol